Conformers of C=C(CC)CO/C=C\c1ccc(F)cc1, computed (isolated molecules, atoms numbered as in the SMILES, hydrogens last, from a machine-learned potential, ±0.004 eV)

| conformer | shape | relative energy (eV) |
| --- | --- | --- |
| 1 | C1-C2-C3-C4 -1°; C1-C2-C5-O6 -127°; C2-C5-O6-C7 66°; C5-O6-C7-C8 -170°; C7-C8-C9-C10 174° | 0.000 |
| 2 | C1-C2-C3-C4 -124°; C1-C2-C5-O6 -134°; C2-C5-O6-C7 67°; C5-O6-C7-C8 -171°; C7-C8-C9-C10 0° | 0.001 |
| 3 | C1-C2-C3-C4 -2°; C1-C2-C5-O6 -2°; C2-C5-O6-C7 -82°; C5-O6-C7-C8 162°; C7-C8-C9-C10 -177° | 0.023 |
| 4 | C1-C2-C3-C4 -122°; C1-C2-C5-O6 -131°; C2-C5-O6-C7 -169°; C5-O6-C7-C8 -177°; C7-C8-C9-C10 -178° | 0.036 |
| 5 | C1-C2-C3-C4 0°; C1-C2-C5-O6 123°; C2-C5-O6-C7 176°; C5-O6-C7-C8 -178°; C7-C8-C9-C10 -2° | 0.037 |